**Conformers of CS[C@H](C#N)NC(=O)c1ccccc1, calculated (gas phase, atoms numbered as in the SMILES, hydrogens last, from a machine-learned potential, ±0.4 kJ/mol)**

conformer,shape,energy above the lowest (kJ/mol)
1,C1-S2-C3-C4 -173°; S2-C3-N6-C7 -104°; C3-N6-C7-O8 -5°; N6-C7-C9-C10 -158°,0.0
2,C1-S2-C3-C4 -172°; S2-C3-N6-C7 -110°; C3-N6-C7-O8 -4°; N6-C7-C9-C10 156°,1.2
3,C1-S2-C3-C4 -55°; S2-C3-N6-C7 -120°; C3-N6-C7-O8 -1°; N6-C7-C9-C10 -28°,5.5
4,C1-S2-C3-C4 48°; S2-C3-N6-C7 -158°; C3-N6-C7-O8 -8°; N6-C7-C9-C10 -161°,7.5